# Computed geometry and vibrations of CN(C)[C@H]1C(=O)N[C@@H]1[C@@H]1CO1, C7H12N2O2 (gas phase, Å, at the energy minimum)

Vibrational wavenumbers, cm⁻¹: 63, 70, 87, 134, 171, 224, 255, 271, 304, 326, 357, 390, 412, 454, 507, 603, 693, 757, 842, 875, 910, 945, 962, 1013, 1041, 1071, 1100, 1116, 1126, 1146, 1163, 1174, 1187, 1197, 1231, 1247, 1277, 1287, 1318, 1327, 1364, 1401, 1445, 1469, 1477, 1494, 1502, 1510, 1521, 1535, 1855, 2934, 2943, 2950, 3074, 3080, 3093, 3112, 3126, 3135, 3154, 3209, 3622
Zero-point energy: 506 kJ/mol
Entropy at 298.15 K (vibrations below 60 cm^-1 counted as 60): 435.2 J/(mol K)
Rotational constants (GHz): 1.659, 0.829, 0.583

23
C7H12N2O2
C -2.49 0.24 -1.72
H -2.68 0.79 -2.63
C 0.69 -0.28 0.01
H 0.07 2.35 1.92
O -2.61 -1.18 -1.84
H 0.46 2.37 0.19
H 1.13 0.22 -0.87
H -1.41 -0.77 0.51
N 0.75 0.52 1.20
N -0.02 -2.22 -0.24
C 0.03 1.77 1.01
H -1.01 1.57 0.77
C -1.31 -0.62 -1.62
H -0.39 -3.16 -0.23
C -0.69 -0.93 -0.30
C 2.14 0.79 1.55
H 2.68 -0.15 1.67
H 2.17 1.34 2.49
O 2.22 -2.26 0.49
C 1.19 -1.73 0.16
H 2.65 1.39 0.78
H -2.92 0.65 -0.81
H -0.65 -0.69 -2.48